Calculated enthalpies of homolysis (isolated molecules, 298.15 K, some bonds left out, from a machine-learned potential, ±2 kJ/mol)

**O=[N+]([O-])N1CCCCC1**

| bond | radicals formed | enthalpy of homolysis (kJ/mol) |
| --- | --- | --- |
| C-H | O=[N+]([O-])N1C[CH]CCC1 + [H] | 420 |
| C-H | O=[N+]([O-])N1CC[CH]CC1 + [H] | 414 |
| C-H | O=[N+]([O-])N1[CH]CCCC1 + [H] | 389 |
| N-N | O=[N+][O-] + C1CC[N]CC1 | 204 |

**CC(C)c1nc(S)cs1**

| bond | radicals formed | enthalpy of homolysis (kJ/mol) |
| --- | --- | --- |
| C-H | CC(C)c1nc(S)[c]s1 + [H] | 499 |
| C-H | [CH2]C(C)c1nc(S)cs1 + [H] | 429 |
| C-S | CC(C)c1n[c]cs1 + [SH] | 374 |
| C-H | C[C](C)c1nc(S)cs1 + [H] | 345 |
| S-H | CC(C)c1nc([S])cs1 + [H] | 334 |
| C-C | [CH3] + C[CH]c1nc(S)cs1 | 312 |

**NC(Br)CO**

| bond | radicals formed | enthalpy of homolysis (kJ/mol) |
| --- | --- | --- |
| O-H | NC(Br)C[O] + [H] | 448 |
| N-H | [NH]C(Br)CO + [H] | 434 |
| C-H | N[C](Br)CO + [H] | 403 |
| C-N | [NH2] + OC[CH]Br | 386 |
| C-C | N[CH]Br + [CH2]O | 364 |
| C-Br | N[CH]CO + [Br] | 291 |